# Bond dissociation enthalpy by substituent, calculated (gas phase, 298.15 K, ±2 kJ/mol)

substituent,molecule,product,bond dissociation enthalpy (kJ/mol)
chloro,CC(C)(C)C(O)C(=O)OCCl,CC(C)(C)C(O)[C]=O + [O]CCl,404
bromo,CC(C)(C)C(O)C(=O)OCBr,CC(C)(C)C(O)[C]=O + [O]CBr,404
methoxy,COCOC(=O)C(O)C(C)(C)C,COC[O] + CC(C)(C)C(O)[C]=O,404
acetoxy,CC(=O)OCOC(=O)C(O)C(C)(C)C,CC(=O)OC[O] + CC(C)(C)C(O)[C]=O,406
methylthio,CSCOC(=O)C(O)C(C)(C)C,CSC[O] + CC(C)(C)C(O)[C]=O,406
carbamoyl,CC(C)(C)C(O)C(=O)OCC(N)=O,CC(C)(C)C(O)[C]=O + NC(=O)C[O],411
acetyl,CC(=O)COC(=O)C(O)C(C)(C)C,CC(=O)C[O] + CC(C)(C)C(O)[C]=O,414
nitro,CC(C)(C)C(O)C(=O)OC[N+](=O)[O-],CC(C)(C)C(O)[C]=O + [O]C[N+](=O)[O-],414
amino,CC(C)(C)C(O)C(=O)OCN,CC(C)(C)C(O)[C]=O + NC[O],417
methylsulfonyl,CC(C)(C)C(O)C(=O)OCS(C)(=O)=O,CC(C)(C)C(O)[C]=O + CS(=O)(=O)C[O],419
hydroxymethyl,CC(C)(C)C(O)C(=O)OCCO,CC(C)(C)C(O)[C]=O + [O]CCO,420
ethynyl,C#CCOC(=O)C(O)C(C)(C)C,C#CC[O] + CC(C)(C)C(O)[C]=O,420
H,COC(=O)C(O)C(C)(C)C,C[O] + CC(C)(C)C(O)[C]=O,420
vinyl,C=CCOC(=O)C(O)C(C)(C)C,C=CC[O] + CC(C)(C)C(O)[C]=O,420
methyl,CCOC(=O)C(O)C(C)(C)C,CC[O] + CC(C)(C)C(O)[C]=O,421
isopropyl,CC(C)COC(=O)C(O)C(C)(C)C,CC(C)C[O] + CC(C)(C)C(O)[C]=O,421
dimethylamino,CN(C)COC(=O)C(O)C(C)(C)C,CN(C)C[O] + CC(C)(C)C(O)[C]=O,421
formyl,CC(C)(C)C(O)C(=O)OCC=O,CC(C)(C)C(O)[C]=O + [O]CC=O,421
cyclopropyl,CC(C)(C)C(O)C(=O)OCC1CC1,CC(C)(C)C(O)[C]=O + [O]CC1CC1,421
acetamido,CC(=O)NCOC(=O)C(O)C(C)(C)C,CC(=O)NC[O] + CC(C)(C)C(O)[C]=O,422